Reaction enthalpies from bond strengths (computed, isolated molecules, 298.15 K, bond dissociation enthalpies in kcal/mol, ±0.5 kcal/mol)

CS(=O)(=O)CC(N)=S + ammonia (N) → hydrazine (NN) + CS(=O)(=O)CC=S
Broken: N-C in CS(=O)(=O)CC(N)=S 101.9, N-H in ammonia (N) 107.2
Formed: N-N in hydrazine (NN) 65.4, C-H in CS(=O)(=O)CC=S 92.4
ΔH = 209.1 - 157.8 = 51.3 kcal/mol

O=C(Cc1ccccc1)C(O)[N+](=O)[O-] + chlorine (ClCl) → O=C(Cl)Cc1ccccc1 + O=[N+]([O-])C(O)Cl
Broken: C-C in O=C(Cc1ccccc1)C(O)[N+](=O)[O-] 71.2, Cl-Cl in chlorine (ClCl) 57.8
Formed: C-Cl in O=C(Cl)Cc1ccccc1 84.2, C-Cl in O=[N+]([O-])C(O)Cl 69.7
ΔH = 129.0 - 153.9 = -24.9 kcal/mol

CC(=N)c1ccc(Cl)cc1 + methane (C) → ethane (CC) + N=Cc1ccc(Cl)cc1
Broken: C-C in CC(=N)c1ccc(Cl)cc1 89.2, C-H in methane (C) 104.7
Formed: C-C in ethane (CC) 90.0, C-H in N=Cc1ccc(Cl)cc1 97.1
ΔH = 193.9 - 187.1 = 6.8 kcal/mol